Isomers, computed (gas phase, 298.15 K)

C9H11N (±0.8 kJ/mol)

isomer: ΔH relative to the lowest isomer listed (kJ/mol)
C=CC/C=C\[C@H]1C[C@@H]1C#N: 4.3
C=CC/C=C/[C@H]1C[C@H]1C#N: 0.0
C=CC/C=C\[C@H]1C[C@H]1C#N: 5.2
C=CC/C=C/[C@H]1C[C@@H]1C#N: 0.5

C8H12N4O2S (±1 kJ/mol)

CO/N=C/c1nc([C@H](/C=C/N)OC)ns1: 10.1
CO/N=C/c1nc([C@H](/C=C\N)OC)ns1: 6.9
CO/N=C\c1nc([C@H](/C=C\N)OC)ns1: 0.0
CO/N=C\c1nc([C@H](/C=C/N)OC)ns1: 5.5

C9H13N3O2S (±1 kJ/mol)

N[C@]1(CSc2cnc[nH]2)OCC[C@@H]1C=O: 0.0
N[C@]1(CSc2cnc[nH]2)OCC[C@H]1C=O: 0.4

C12H17N3O (±3 kJ/mol)

CC(=O)N[C@H]1CN[C@@H](N)Cc2ccccc21: 0.0
C#C[C@H]1[C@H](/C=N/O)C[C@@H]2NC[C@H]3CCN[C@@]312: 388.2
C=C[C@]12CCC[C@@H]([C@H](O)n3cncn3)[C@H]1C2: 200.4

C6H10N2O4 (±0.9 kJ/mol)

CN(C)COC(=O)/C=C\[N+](=O)[O-]: 16.8
CN(C)COC(=O)/C=C/[N+](=O)[O-]: 0.0

C6H9NO4 (±0.9 kJ/mol)

NC(=O)C(=O)/C=C\[C@H](O)CO: 2.4
NC(=O)C(=O)/C=C/[C@H](O)CO: 0.0